Conformers (computed, isolated molecules, atoms numbered as in the SMILES, hydrogens last, ±0.004 eV):

CC/C=C/C=C/C=C/SC

conformer: shape, energy above the lowest (eV)
1: C1-C2-C3-C4 0°; C3-C4-C5-C6 179°; C5-C6-C7-C8 179°; C7-C8-S9-C10 -153°, 0.000
2: C1-C2-C3-C4 118°; C3-C4-C5-C6 -180°; C5-C6-C7-C8 180°; C7-C8-S9-C10 -180°, 0.004
3: C1-C2-C3-C4 119°; C3-C4-C5-C6 28°; C5-C6-C7-C8 -180°; C7-C8-S9-C10 -150°, 0.130
4: C1-C2-C3-C4 122°; C3-C4-C5-C6 -24°; C5-C6-C7-C8 -179°; C7-C8-S9-C10 152°, 0.131
5: C1-C2-C3-C4 120°; C3-C4-C5-C6 -179°; C5-C6-C7-C8 26°; C7-C8-S9-C10 165°, 0.147

CC/C=C/C=C/C=C\SC

1: C1-C2-C3-C4 -119°; C3-C4-C5-C6 -180°; C5-C6-C7-C8 -176°; C7-C8-S9-C10 -159°, 0.000
2: C1-C2-C3-C4 118°; C3-C4-C5-C6 180°; C5-C6-C7-C8 180°; C7-C8-S9-C10 179°, 0.003
3: C1-C2-C3-C4 -1°; C3-C4-C5-C6 -180°; C5-C6-C7-C8 -177°; C7-C8-S9-C10 -159°, 0.006
4: C1-C2-C3-C4 0°; C3-C4-C5-C6 180°; C5-C6-C7-C8 -180°; C7-C8-S9-C10 -179°, 0.008